# Reaction thermochemistry, computed (isolated molecules, 298.15 K, ±0.03 eV)

reaction: ΔH (eV); ΔG (eV)
C=CCCC(C)ON=O + bromine (BrBr) ⇌ CC(CCC(Br)CBr)ON=O: -1.276; -0.769
C=CCCC(C)ON=O + hydrogen chloride (Cl) ⇌ CC(Cl)CCC(C)ON=O: -0.782; -0.301
C=CCCC(C)ON=O + water (O) ⇌ C=CCCC(C)O + O=NO: 0.260; 0.216
C=CCCC(C)ON=O + water (O) ⇌ CC(CCCCO)ON=O: -0.331; 0.137
C=CCCC(C)ON=O + water (O) ⇌ CC(O)CCC(C)ON=O: -0.496; 0.021
C=CCCC(C)ON=O + methane (C) ⇌ C=CCCCON=O + ethane (CC): 0.298; 0.254
C=CCCC(C)ON=O + hydrogen bromide (Br) ⇌ CC(CCCCBr)ON=O: -0.720; -0.254
C=CCCC(C)ON=O + 1,3-butadiene (C=CC=C) ⇌ CC(CCC1CC=CCC1)ON=O: -1.694; -1.032